**Electron affinities of radicals (calculated, isolated molecules, 298.15 K, from a machine-learned potential, ±0.02 eV)**

radical: anion, electron affinity (eV)
[CH2]C(=O)NCO[N+](=O)[O-]: [CH2-]C(=O)NCO[N+](=O)[O-], 2.178
[CH2]C(=O)CCO[N+](=O)[O-]: [CH2-]C(=O)CCO[N+](=O)[O-], 2.360
CC(=O)[N]CO[N+](=O)[O-]: CC(=O)[N-]CO[N+](=O)[O-], 3.432